# Bonds broken and formed (computed, isolated molecules, 298.15 K, bond dissociation enthalpies in kcal/mol, from a machine-learned potential, ±0.5 kcal/mol)

N#Cc1ccc(N)cc1 + ClCl (chlorine) → N#Cc1ccc(N)c(Cl)c1 + Cl (hydrogen chloride): ΔH -29.4 kcal/mol
  broken: C-H in N#Cc1ccc(N)cc1 113.9, Cl-Cl in ClCl (chlorine) 57.8
  formed: C-Cl in N#Cc1ccc(N)c(Cl)c1 98.1, H-Cl in Cl (hydrogen chloride) 103.0

C=CCN=C=O + C (methane) → CC=CCN=C=O + [H][H] (hydrogen): ΔH 9.0 kcal/mol
  broken: C-H in C=CCN=C=O 111.5, C-H in C (methane) 104.7
  formed: C-C in CC=CCN=C=O 103.1, H-H in [H][H] (hydrogen) 104.1

COCC(=O)NCCO + O (water) → COCO + O=CNCCO: ΔH 12.5 kcal/mol
  broken: C-C in COCC(=O)NCCO 86.6, O-H in O (water) 118.6
  formed: C-O in COCO 97.7, C-H in O=CNCCO 95.0

C=CC#CCOC(F)(F)F + [H][H] (hydrogen) → COC(F)(F)F + C#CC=C (vinylacetylene): ΔH -8.5 kcal/mol
  broken: C-C in C=CC#CCOC(F)(F)F 119.6, H-H in [H][H] (hydrogen) 104.1
  formed: C-H in COC(F)(F)F 100.8, C-H in C#CC=C (vinylacetylene) 131.4

CS(=O)(=O)c1ccc2cccnc2c1 + BrBr (bromine) → CS(=O)(=O)c1ccc2ccc(Br)nc2c1 + Br (hydrogen bromide): ΔH -11.6 kcal/mol
  broken: C-H in CS(=O)(=O)c1ccc2cccnc2c1 106.6, Br-Br in BrBr (bromine) 46.0
  formed: C-Br in CS(=O)(=O)c1ccc2ccc(Br)nc2c1 77.0, H-Br in Br (hydrogen bromide) 87.2